# Conformers, computed (gas phase, atoms numbered as in the SMILES, hydrogens last, from a machine-learned potential, ±0.1 kcal/mol)

## C=CO[C@H](C#N)/C=C/NC(C)=O

| conformer | shape | ΔE (kcal/mol) |
| --- | --- | --- |
| 1 | C1-C2-O3-C4 2°; C2-O3-C4-C5 -71°; O3-C4-C7-C8 -118°; C7-C8-N9-C10 180°; C8-N9-C10-C11 -177° | 0.00 |
| 2 | C1-C2-O3-C4 5°; C2-O3-C4-C5 -73°; O3-C4-C7-C8 117°; C7-C8-N9-C10 -178°; C8-N9-C10-C11 0° | 0.80 |
| 3 | C1-C2-O3-C4 0°; C2-O3-C4-C5 -160°; O3-C4-C7-C8 -126°; C7-C8-N9-C10 -178°; C8-N9-C10-C11 178° | 1.12 |
| 4 | C1-C2-O3-C4 4°; C2-O3-C4-C5 -72°; O3-C4-C7-C8 -4°; C7-C8-N9-C10 179°; C8-N9-C10-C11 178° | 1.20 |
| 5 | C1-C2-O3-C4 4°; C2-O3-C4-C5 -71°; O3-C4-C7-C8 -1°; C7-C8-N9-C10 180°; C8-N9-C10-C11 1° | 2.26 |

## OC[C@@H]1C=C[C@@H](O)C=C1

| conformer | shape | ΔE (kcal/mol) |
| --- | --- | --- |
| 1 | H10-O1-C2-C3 -50°; O1-C2-C3-C4 63°; C5-C6-O7-H17 65° | 0.00 |
| 2 | H10-O1-C2-C3 -175°; O1-C2-C3-C4 -172°; C5-C6-O7-H17 65° | 0.47 |
| 3 | H10-O1-C2-C3 -76°; O1-C2-C3-C4 -174°; C5-C6-O7-H17 63° | 0.51 |
| 4 | H10-O1-C2-C3 179°; O1-C2-C3-C4 62°; C5-C6-O7-H17 62° | 1.82 |

## O=C(Nc1ccccc1)N[C@H]1CC[C@H]2CCCCC[C@H]2[C@H]2CC[C@H]21

| conformer | shape | ΔE (kcal/mol) |
| --- | --- | --- |
| 1 | O1-C2-N3-C4 1°; C2-N3-C4-C5 164°; O1-C2-N10-C11 9°; C2-N10-C11-C12 69° | 0.00 |
| 2 | O1-C2-N3-C4 -2°; C2-N3-C4-C5 -172°; O1-C2-N10-C11 -13°; C2-N10-C11-C12 154° | 0.74 |
| 3 | O1-C2-N3-C4 0°; C2-N3-C4-C5 173°; O1-C2-N10-C11 -174°; C2-N10-C11-C12 72° | 1.31 |
| 4 | O1-C2-N3-C4 4°; C2-N3-C4-C5 157°; O1-C2-N10-C11 8°; C2-N10-C11-C12 71° | 1.80 |
| 5 | O1-C2-N3-C4 1°; C2-N3-C4-C5 167°; O1-C2-N10-C11 7°; C2-N10-C11-C12 148° | 1.96 |